Calculated positions (Å) and forces (eV/Å, ±0.009), distorted molecules. Atoms in the order of the SMILES, hydrogens last

# CCC(=O)Cc1ccc(C#N)cc1

Energy above the relaxed shape: 1.796 eV

Positions:
C1 -2.223 -2.462 1.274
C2 -1.197 -1.516 1.571
C3 0.050 -1.744 0.885
O4 0.236 -2.756 0.058
C5 1.247 -0.814 1.032
C6 1.075 0.289 0.001
C7 0.743 1.617 0.436
C8 0.585 2.672 -0.427
C9 0.545 2.377 -1.864
C10 0.391 3.445 -2.746
N11 0.257 4.308 -3.477
C12 0.821 1.102 -2.202
C13 1.060 0.049 -1.304
H14 -2.029 -3.583 1.385
H15 -2.498 -2.408 0.127
H16 -3.116 -2.303 1.923
H17 -1.400 -0.501 1.482
H18 -0.849 -1.603 2.617
H19 2.225 -1.333 0.803
H20 1.187 -0.402 2.059
H21 0.651 1.808 1.624
H22 0.261 3.627 -0.071
H23 0.943 0.920 -3.334
H24 1.239 -0.939 -1.650

Forces:
C1 -3.727 -2.982 -2.405
C2 2.559 -0.531 2.211
C3 3.408 -4.835 -5.112
O4 -1.150 3.976 3.434
C5 -0.010 0.076 0.088
C6 -0.932 1.623 3.178
C7 0.461 -0.060 3.055
C8 -1.111 -1.025 -1.545
C9 0.725 0.607 4.128
C10 0.025 -1.056 0.286
N11 -0.274 1.854 -1.460
C12 0.659 -1.574 -3.830
C13 0.094 0.355 -2.054
H14 0.552 1.718 0.112
H15 0.157 0.106 2.288
H16 0.415 0.134 -0.811
H17 -0.996 1.917 -0.323
H18 -0.351 0.043 0.116
H19 -1.307 0.264 0.616
H20 0.571 -0.009 -0.560
H21 0.312 -0.395 -2.980
H22 0.180 0.463 0.112
H23 -0.404 -0.049 1.933
H24 0.141 -0.617 -0.479

# C=C(/C=C\F)Oc1ccccc1

Energy above the relaxed shape: 0.297 eV

Positions:
C1 1.649 0.753 0.214
C2 0.623 0.979 1.042
C3 0.603 1.864 2.205
C4 1.555 2.724 2.716
F5 2.751 2.796 2.046
O6 -0.617 0.385 0.923
C7 -0.805 -0.462 -0.151
C8 -1.223 0.061 -1.367
C9 -1.461 -0.803 -2.431
C10 -1.278 -2.173 -2.274
C11 -0.861 -2.682 -1.049
C12 -0.619 -1.826 0.020
H13 2.585 1.256 0.382
H14 1.559 0.074 -0.617
H15 -0.312 1.864 2.780
H16 1.471 3.303 3.517
H17 -1.357 1.129 -1.466
H18 -1.791 -0.405 -3.379
H19 -1.465 -2.842 -3.102
H20 -0.722 -3.747 -0.924
H21 -0.292 -2.197 0.980

Forces:
C1 0.065 0.023 0.002
C2 0.146 0.184 0.131
C3 1.147 1.703 1.493
C4 -0.352 -4.504 -5.614
F5 -0.662 0.364 0.903
O6 0.007 0.041 0.052
C7 0.014 -0.029 -0.033
C8 -0.018 0.003 -0.033
C9 0.011 0.011 0.037
C10 -0.017 0.010 -0.008
C11 0.018 -0.023 0.014
C12 -0.003 0.009 0.007
H13 -0.028 -0.001 0.006
H14 -0.003 -0.015 -0.018
H15 -0.121 -0.102 -0.063
H16 -0.204 2.322 3.133
H17 0.002 -0.012 0.003
H18 -0.001 0.004 -0.008
H19 0.001 -0.005 -0.003
H20 -0.003 0.013 0.000
H21 0.000 -0.003 -0.003